# Electron affinities of radicals (computed, isolated molecules, 298.15 K, ±3 kJ/mol)

radical	anion	electron affinity (kJ/mol)
[CH2]C(=O)Oc1ccc2ccc(C3CC3)nc2c1	[CH2-]C(=O)Oc1ccc2ccc(C3CC3)nc2c1	224